**Conformers of O=C(O)C/C=N\CC(F)(F)F, computed (gas phase, atoms numbered as in the SMILES, hydrogens last, ±0.1 kcal/mol)**

conformer	shape	ΔE (kcal/mol)
1	O1-C2-O3-H12 0°; O1-C2-C4-C5 -1°; C2-C4-C5-N6 180°; C5-N6-C7-C8 180°; N6-C7-C8-F9 61°	0.00
2	O1-C2-O3-H12 0°; O1-C2-C4-C5 3°; C2-C4-C5-N6 178°; C5-N6-C7-C8 103°; N6-C7-C8-F9 179°	0.33
3	O1-C2-O3-H12 1°; O1-C2-C4-C5 -113°; C2-C4-C5-N6 115°; C5-N6-C7-C8 178°; N6-C7-C8-F9 60°	0.81